**Conformers (computed, gas phase, atoms numbered as in the SMILES, hydrogens last, ±0.004 eV)**

**COC(=O)[C@@H](O)/C=C/c1ccc(C#N)cc1**

| conformer | shape | relative energy (eV) |
| --- | --- | --- |
| 1 | C1-O2-C3-O4 -1°; O2-C3-C5-O6 175°; C3-C5-O6-H21 4°; C3-C5-C7-C8 -118°; C7-C8-C9-C10 9°; hydrogen bond O6-H···O4 2.04 Å | 0.000 |
| 2 | C1-O2-C3-O4 -1°; O2-C3-C5-O6 172°; C3-C5-O6-H21 5°; C3-C5-C7-C8 112°; C7-C8-C9-C10 167°; hydrogen bond O6-H···O4 2.04 Å | 0.051 |
| 3 | C1-O2-C3-O4 0°; O2-C3-C5-O6 175°; C3-C5-O6-H21 2°; C3-C5-C7-C8 115°; C7-C8-C9-C10 11°; hydrogen bond O6-H···O4 2.03 Å | 0.051 |
| 4 | C1-O2-C3-O4 -1°; O2-C3-C5-O6 153°; C3-C5-O6-H21 36°; C3-C5-C7-C8 -3°; C7-C8-C9-C10 165° | 0.104 |

**COC(=O)[C@@H](O)/C=C\c1ccc(C#N)cc1**

| conformer | shape | relative energy (eV) |
| --- | --- | --- |
| 1 | C1-O2-C3-O4 0°; O2-C3-C5-O6 179°; C3-C5-O6-H21 -1°; C3-C5-C7-C8 144°; C7-C8-C9-C10 40°; hydrogen bond O6-H···O4 2.04 Å | 0.000 |
| 2 | C1-O2-C3-O4 -5°; O2-C3-C5-O6 -171°; C3-C5-O6-H21 -22°; C3-C5-C7-C8 -34°; C7-C8-C9-C10 -44°; hydrogen bond O6-H···O4 2.08 Å | 0.062 |